Vibrations of C[Si](C)(C)[C@H]1C[C@@](O)(CNc2cc(S(N)(=O)=O)ccn2)C1, C13H23N3O3SSi, computed (gas phase, harmonic):

Vibrational wavenumbers, cm⁻¹: 14, 18, 23, 37, 53, 66, 94, 118, 133, 140, 152, 164, 168, 180, 186, 195, 213, 215, 242, 248, 252, 276, 296, 300, 304, 336, 356, 387, 429, 442, 451, 469, 485, 507, 537, 552, 572, 618, 638, 646, 651, 678, 698, 701, 708, 733, 749, 761, 763, 810, 834, 842, 858, 868, 872, 875, 885, 911, 936, 959, 966, 982, 997, 1008, 1029, 1071, 1089, 1118, 1120, 1124, 1134, 1145, 1192, 1200, 1227, 1245, 1249, 1269, 1271, 1286, 1289, 1296, 1315, 1330, 1358, 1375, 1408, 1416, 1432, 1458, 1460, 1465, 1469, 1472, 1476, 1484, 1490, 1495, 1517, 1559, 1588, 1612, 1650, 3017, 3024, 3024, 3034, 3040, 3049, 3050, 3097, 3100, 3103, 3104, 3106, 3108, 3109, 3110, 3167, 3170, 3204, 3229, 3543, 3638, 3660, 3838
Zero-point energy: 9.749 eV
Entropy at 298.15 K (vibrations below 60 cm^-1 counted as 60): 683.8 J/(mol K)
Rotational constants (GHz): 0.512, 0.119, 0.107